Calculated enthalpies of homolysis (isolated molecules, 298.15 K, some bonds left out, ±2 kJ/mol)

Sc1ccccc1S:

bond	radicals formed	enthalpy of homolysis (kJ/mol)
C-S	[SH] + Sc1[c]cccc1	370
S-H	[S]c1ccccc1S + [H]	327
C-H	Sc1[c]cccc1S + [H]	471
C-H	Sc1c[c]ccc1S + [H]	473

Cc1cccc2ccccc12:

bond	radicals formed	enthalpy of homolysis (kJ/mol)
C-C	[CH3] + [c]1cccc2ccccc12	433
C-H	[CH2]c1cccc2ccccc12 + [H]	371
C-H	Cc1[c]ccc2ccccc12 + [H]	471
C-H	Cc1c[c]cc2ccccc12 + [H]	471
C-H	Cc1cc[c]c2ccccc12 + [H]	474
C-H	Cc1cccc2[c]cccc12 + [H]	472
C-H	Cc1cccc2c[c]ccc12 + [H]	472
C-H	Cc1cccc2cc[c]cc12 + [H]	471
C-H	Cc1cccc2ccc[c]c12 + [H]	469

O=CC1CCCCC1C1CC1:

bond	radicals formed	enthalpy of homolysis (kJ/mol)
C-C	[CH]=O + [CH]1CCCCC1C1CC1	346
C-C	O=CC1[CH]CCCC1 + [CH]1CC1	411
C-H	O=[C]C1CCCCC1C1CC1 + [H]	371
C-H	O=C[C]1CCCCC1C1CC1 + [H]	365
C-H	O=CC1[CH]CCCC1C1CC1 + [H]	416
C-H	O=CC1C[CH]CCC1C1CC1 + [H]	415
C-H	O=CC1CC[CH]CC1C1CC1 + [H]	415
C-H	O=CC1CCC[CH]C1C1CC1 + [H]	416
C-H	O=CC1CCCC[C]1C1CC1 + [H]	408
C-H	O=CC1CCCCC1[C]1CC1 + [H]	446
C-H	O=CC1CCCCC1C1[CH]C1 + [H]	454

Cc1ccc(C2C=C(O)C2)cc1:

bond	radicals formed	enthalpy of homolysis (kJ/mol)
C-C	[CH3] + OC1=CC(c2cc[c]cc2)C1	432
C-C	Cc1cc[c]cc1 + OC1=C[CH]C1	407
C-O	Cc1ccc(C2C=[C]C2)cc1 + [OH]	476
C-H	[CH2]c1ccc(C2C=C(O)C2)cc1 + [H]	373
C-H	Cc1[c]cc(C2C=C(O)C2)cc1 + [H]	470
C-H	Cc1c[c]c(C2C=C(O)C2)cc1 + [H]	471
C-H	Cc1ccc([C]2C=C(O)C2)cc1 + [H]	346
C-H	Cc1ccc(C2[C]=C(O)C2)cc1 + [H]	477
O-H	Cc1ccc(C2C=C([O])C2)cc1 + [H]	334
C-H	Cc1ccc(C2[CH]C(O)=C2)cc1 + [H]	384

CSc1cc(C2CC2)no1:

bond	radicals formed	enthalpy of homolysis (kJ/mol)
C-S	[CH3] + [S]c1cc(C2CC2)no1	275
C-S	C[S] + [c]1cc(C2CC2)no1	385
C-C	CSc1c[c]no1 + [CH]1CC1	496
C-H	[CH2]Sc1cc(C2CC2)no1 + [H]	399
C-H	CSc1[c]c(C2CC2)no1 + [H]	508
C-H	CSc1cc([C]2CC2)no1 + [H]	428
C-H	CSc1cc(C2[CH]C2)no1 + [H]	458

CC(CCF)C(=O)OO:

bond	radicals formed	enthalpy of homolysis (kJ/mol)
C-C	[CH3] + O=C([CH]CCF)OO	352
C-C	C[CH]C(=O)OO + [CH2]CF	348
C-C	[CH2]C(C)C(=O)OO + [CH2]F	389
C-F	[CH2]CC(C)C(=O)OO + [F]	473
C-O	CC([C]=O)CCF + [O]O	347
O-O	CC(CCF)C([O])=O + [OH]	194
C-H	[CH2]C(CCF)C(=O)OO + [H]	429
C-H	C[C](CCF)C(=O)OO + [H]	380
C-H	CC([CH]CF)C(=O)OO + [H]	425
C-H	CC(C[CH]F)C(=O)OO + [H]	418
O-H	CC(CCF)C(=O)O[O] + [H]	408